## Proton affinities, calculated (isolated molecules, 298.15 K, ±0.02 eV)

### CC#Cc1ccc(CN)[nH]1

ion formed: atom | proton affinity (eV)
- CC#Cc1ccc(C[NH3+])[nH]1: N | 9.493

### CC(=O)Cc1ccc(C(F)(F)F)[nH]1

- CC(=[OH+])Cc1ccc(C(F)(F)F)[nH]1: O | 8.544

### CC(=O)Cc1ccc(CC(=O)O)[nH]1

- CC(=[OH+])Cc1ccc(CC(=O)O)[nH]1: O | 9.058
- CC(=O)Cc1ccc(CC(O)=[OH+])[nH]1: O | 8.929
- CC(=O)Cc1ccc(CC(=O)[OH2+])[nH]1: O | 8.309

### CC(=O)Cc1ccc(OC(C)=O)[nH]1

- CC(=O)Oc1ccc(CC(C)=[OH+])[nH]1: O | 9.000
- CC(=O)Cc1ccc(OC(C)=[OH+])[nH]1: O | 8.833

### CC(=O)Nc1ccc(C2CC2)[nH]1

- CC(=[OH+])Nc1ccc(C2CC2)[nH]1: O | 9.250